## Conformers of NC(=O)NB(O)O, calculated (gas phase, atoms numbered as in the SMILES, hydrogens last, ±0.4 kJ/mol)

| conformer | shape | ΔE (kJ/mol) |
| --- | --- | --- |
| 1 | H8-N1-C2-O3 -13°; N1-C2-N4-B5 178°; C2-N4-B5-O6 1°; N4-B5-O6-H11 -1°; N4-B5-O7-H12 180°; hydrogen bond O6-H···O3 1.86 Å | 0.00 |
| 2 | H8-N1-C2-O3 179°; N1-C2-N4-B5 0°; C2-N4-B5-O6 -180°; N4-B5-O6-H11 0°; N4-B5-O7-H12 -180°; hydrogen bond N1-H···O7 2.00 Å | 19.02 |
| 3 | H8-N1-C2-O3 -13°; N1-C2-N4-B5 179°; C2-N4-B5-O6 1°; N4-B5-O6-H11 -1°; N4-B5-O7-H12 -1°; hydrogen bond O6-H···O3 1.85 Å | 20.14 |